A distorted molecule: calculated positions (Å) and forces (kcal/mol/Å, ±0.2); atoms in the order of the SMILES, hydrogens last

CC#CCCCc1ccc(C#N)cc1:

Energy above the relaxed shape: 32.7 kcal/mol

atom x y z Fx Fy Fz
C1 1.351 -0.690 -4.130 -7.4 28.7 -53.9
C2 0.300 -0.689 -3.173 -32.7 -10.5 44.8
C3 -0.529 -0.741 -2.281 38.8 6.3 -41.3
C4 -1.489 -0.776 -1.229 -62.8 80.1 -29.6
C5 -1.223 -1.748 -0.201 -39.7 -59.6 43.2
C6 0.064 -1.609 0.504 64.9 -10.0 33.0
C7 0.159 -0.291 1.247 12.8 13.2 -23.0
C8 0.751 0.867 0.672 11.8 -104.3 -44.9
C9 0.891 2.026 1.308 29.2 65.7 -46.9
C10 0.334 2.199 2.509 -61.4 -53.4 71.1
C11 0.283 3.450 3.154 16.1 135.8 66.8
N12 0.338 4.552 3.681 -9.7 -121.1 -57.0
C13 -0.379 1.050 3.120 18.8 72.5 25.0
C14 -0.433 -0.164 2.488 14.9 40.0 -11.6
H15 1.226 0.206 -4.808 9.0 -20.0 16.4
H16 2.316 -0.688 -3.707 25.2 7.9 17.0
H17 1.353 -1.547 -4.784 -8.5 -9.8 -4.5
H18 -1.635 0.289 -0.817 11.6 -31.9 -6.9
H19 -2.501 -0.935 -1.697 18.9 -4.7 10.3
H20 -2.102 -1.717 0.547 30.7 -8.1 -23.8
H21 -1.151 -2.739 -0.681 -14.4 3.0 5.8
H22 0.245 -2.472 1.262 -12.4 31.8 -27.8
H23 0.931 -1.706 -0.224 -23.9 5.8 16.1
H24 1.233 0.704 -0.308 -9.3 7.0 11.4
H25 1.367 2.849 0.738 -6.2 -9.9 18.0
H26 -0.805 1.275 4.139 7.4 -14.2 -30.6
H27 -0.972 -0.937 2.897 -21.8 -40.2 23.0